## Conformers (computed, isolated molecules, atoms numbered as in the SMILES, hydrogens last, ±0.1 kcal/mol)

### C[C@@H]1CSCN([Si@@](CCN)(CC(F)F)[C@H](F)[P@@](C)CCl)C1

{"conformer": "1", "shape": "C5-N6-Si7-C8 6°; N6-Si7-C8-C9 177°; Si7-C8-C9-N10 -177°; C8-C9-N10-H34 179°; N6-Si7-C11-C12 38°; C1 on C2 equatorial; Si7 on N6 equatorial", "energy_above_the_lowest_kcal_per_mol": 0.00}
{"conformer": "2", "shape": "C5-N6-Si7-C8 149°; N6-Si7-C8-C9 -38°; Si7-C8-C9-N10 -156°; C8-C9-N10-H34 -175°; N6-Si7-C11-C12 -171°; C1 on C2 equatorial; Si7 on N6 equatorial", "energy_above_the_lowest_kcal_per_mol": 0.54}
{"conformer": "3", "shape": "C5-N6-Si7-C8 -174°; N6-Si7-C8-C9 177°; Si7-C8-C9-N10 176°; C8-C9-N10-H34 -60°; N6-Si7-C11-C12 -60°", "energy_above_the_lowest_kcal_per_mol": 0.95}
{"conformer": "4", "shape": "C5-N6-Si7-C8 -125°; N6-Si7-C8-C9 178°; Si7-C8-C9-N10 -174°; C8-C9-N10-H34 -179°; N6-Si7-C11-C12 151°; C1 on C2 equatorial; Si7 on N6 axial", "energy_above_the_lowest_kcal_per_mol": 0.98}
{"conformer": "5", "shape": "C5-N6-Si7-C8 -76°; N6-Si7-C8-C9 -47°; Si7-C8-C9-N10 -85°; C8-C9-N10-H34 -179°; N6-Si7-C11-C12 78°; C1 on C2 equatorial; Si7 on N6 equatorial", "energy_above_the_lowest_kcal_per_mol": 2.61}

### C[C@@H]1CSO[C@@H]1N

{"conformer": "1", "shape": "O5-C6-N7-H15 -54°", "energy_above_the_lowest_kcal_per_mol": 0.00}
{"conformer": "2", "shape": "O5-C6-N7-H15 171°", "energy_above_the_lowest_kcal_per_mol": 3.06}
{"conformer": "3", "shape": "O5-C6-N7-H15 -66°", "energy_above_the_lowest_kcal_per_mol": 4.54}
{"conformer": "4", "shape": "O5-C6-N7-H15 84°", "energy_above_the_lowest_kcal_per_mol": 4.61}

### C[C@@H]1CSc2[nH]c(COc3cncc4nc[nH]c34)cc21

{"conformer": "1", "shape": "N6-C7-C8-O9 65°; C7-C8-O9-C10 71°; C8-O9-C10-C11 97°", "energy_above_the_lowest_kcal_per_mol": 0.00}
{"conformer": "2", "shape": "N6-C7-C8-O9 39°; C7-C8-O9-C10 91°; C8-O9-C10-C11 125°", "energy_above_the_lowest_kcal_per_mol": 0.90}
{"conformer": "3", "shape": "N6-C7-C8-O9 66°; C7-C8-O9-C10 -180°; C8-O9-C10-C11 -1°", "energy_above_the_lowest_kcal_per_mol": 1.37}
{"conformer": "4", "shape": "N6-C7-C8-O9 -64°; C7-C8-O9-C10 180°; C8-O9-C10-C11 1°", "energy_above_the_lowest_kcal_per_mol": 1.47}
{"conformer": "5", "shape": "N6-C7-C8-O9 49°; C7-C8-O9-C10 72°; C8-O9-C10-C11 1°", "energy_above_the_lowest_kcal_per_mol": 1.63}

### C[C@@H]1CSc2cc3ncoc3cc2[C@H](Oc2ncns2)C1

{"conformer": "1", "shape": "C13-C14-O15-C16 159°; C14-O15-C16-N17 -1°", "energy_above_the_lowest_kcal_per_mol": 0.00}
{"conformer": "2", "shape": "C13-C14-O15-C16 155°; C14-O15-C16-N17 176°", "energy_above_the_lowest_kcal_per_mol": 2.22}
{"conformer": "3", "shape": "C13-C14-O15-C16 67°; C14-O15-C16-N17 13°", "energy_above_the_lowest_kcal_per_mol": 4.06}
{"conformer": "4", "shape": "C13-C14-O15-C16 73°; C14-O15-C16-N17 10°", "energy_above_the_lowest_kcal_per_mol": 4.08}
{"conformer": "5", "shape": "C13-C14-O15-C16 153°; C14-O15-C16-N17 -1°", "energy_above_the_lowest_kcal_per_mol": 4.34}

### CC(C)c1ncc(C(=O)O)c2c1[C@@H](NN)S[C@@H](C)C2

{"conformer": "1", "shape": "C1-C2-C4-N5 32°; C6-C7-C8-O9 -157°; C7-C8-O10-H28 -177°; C12-C13-N14-N15 -176°; C13-N14-N15-H31 162°", "energy_above_the_lowest_kcal_per_mol": 0.00}
{"conformer": "2", "shape": "C1-C2-C4-N5 44°; C6-C7-C8-O9 151°; C7-C8-O10-H28 177°; C12-C13-N14-N15 71°; C13-N14-N15-H31 -79°", "energy_above_the_lowest_kcal_per_mol": 1.23}
{"conformer": "3", "shape": "C1-C2-C4-N5 -62°; C6-C7-C8-O9 33°; C7-C8-O10-H28 177°; C12-C13-N14-N15 69°; C13-N14-N15-H31 37°", "energy_above_the_lowest_kcal_per_mol": 2.14}
{"conformer": "4", "shape": "C1-C2-C4-N5 122°; C6-C7-C8-O9 -30°; C7-C8-O10-H28 -178°; C12-C13-N14-N15 -167°; C13-N14-N15-H31 36°", "energy_above_the_lowest_kcal_per_mol": 3.39}